**Conformers (computed, gas phase, atoms numbered as in the SMILES, hydrogens last, from a machine-learned potential, ±0.1 kcal/mol)**

**CC(=O)CN(C)/C=C/B(O)O**

conformer	shape	relative energy (kcal/mol)
1	C1-C2-C4-N5 45°; C2-C4-N5-C6 67°; C4-N5-C7-C8 161°; C7-C8-B9-O10 1°; C8-B9-O10-H22 180°	0.00
2	C1-C2-C4-N5 24°; C2-C4-N5-C6 -105°; C4-N5-C7-C8 -1°; C7-C8-B9-O10 180°; C8-B9-O10-H22 0°	0.07
3	C1-C2-C4-N5 -45°; C2-C4-N5-C6 -66°; C4-N5-C7-C8 -160°; C7-C8-B9-O10 179°; C8-B9-O10-H22 180°	2.79
4	C1-C2-C4-N5 -177°; C2-C4-N5-C6 -70°; C4-N5-C7-C8 -163°; C7-C8-B9-O10 0°; C8-B9-O10-H22 -179°	3.41

**CC(=O)CN(C)/C=C/C(F)F**

conformer	shape	relative energy (kcal/mol)
1	C1-C2-C4-N5 -177°; C2-C4-N5-C6 -70°; C4-N5-C7-C8 -159°; C7-C8-C9-F10 -125°	0.00
2	C1-C2-C4-N5 -50°; C2-C4-N5-C6 -64°; C4-N5-C7-C8 -156°; C7-C8-C9-F10 -123°	0.05
3	C1-C2-C4-N5 -30°; C2-C4-N5-C6 142°; C4-N5-C7-C8 9°; C7-C8-C9-F10 -118°	0.25
4	C1-C2-C4-N5 -51°; C2-C4-N5-C6 -62°; C4-N5-C7-C8 -156°; C7-C8-C9-F10 -5°	0.73
5	C1-C2-C4-N5 33°; C2-C4-N5-C6 -143°; C4-N5-C7-C8 -9°; C7-C8-C9-F10 -2°	0.92

**CC(=O)CN(C)/C=C\C1CC1**

conformer	shape	relative energy (kcal/mol)
1	C1-C2-C4-N5 21°; C2-C4-N5-C6 -148°; C4-N5-C7-C8 -10°; C7-C8-C9-C10 173°	0.00
2	C1-C2-C4-N5 -178°; C2-C4-N5-C6 -74°; C4-N5-C7-C8 33°; C7-C8-C9-C10 -94°	0.22
3	C1-C2-C4-N5 -41°; C2-C4-N5-C6 -72°; C4-N5-C7-C8 -165°; C7-C8-C9-C10 -126°	0.51
4	C1-C2-C4-N5 2°; C2-C4-N5-C6 84°; C4-N5-C7-C8 -3°; C7-C8-C9-C10 -96°	0.93
5	C1-C2-C4-N5 -27°; C2-C4-N5-C6 -75°; C4-N5-C7-C8 -159°; C7-C8-C9-C10 132°	1.33

**CC(=O)CN(C)/C=C\NC(C)=O**

conformer	shape	relative energy (kcal/mol)
1	C1-C2-C4-N5 -160°; C2-C4-N5-C6 100°; C4-N5-C7-C8 75°; C7-C8-N9-C10 -177°; C8-N9-C10-C11 -177°; hydrogen bond N9-H···O3 2.07 Å	0.00
2	C1-C2-C4-N5 36°; C2-C4-N5-C6 -170°; C4-N5-C7-C8 -140°; C7-C8-N9-C10 -180°; C8-N9-C10-C11 -178°	0.82
3	C1-C2-C4-N5 -35°; C2-C4-N5-C6 169°; C4-N5-C7-C8 139°; C7-C8-N9-C10 179°; C8-N9-C10-C11 -179°	0.84
4	C1-C2-C4-N5 -176°; C2-C4-N5-C6 -68°; C4-N5-C7-C8 83°; C7-C8-N9-C10 -177°; C8-N9-C10-C11 -174°	1.38
5	C1-C2-C4-N5 -79°; C2-C4-N5-C6 108°; C4-N5-C7-C8 48°; C7-C8-N9-C10 -179°; C8-N9-C10-C11 -177°; hydrogen bond N9-H···O3 1.96 Å	1.54